# Torsional energies, computed (isolated molecules, the rest relaxed at each angle, atoms numbered as in the SMILES, hydrogens last, from a machine-learned potential, ±0.4 kJ/mol)

## CS(=O)(=O)[C@@H]1COC(=O)C1

{"c1_s2_c5_c6_angle_degrees": -150, "torsional_energy_kj_per_mol": 5}
{"c1_s2_c5_c6_angle_degrees": -120, "torsional_energy_kj_per_mol": 13}
{"c1_s2_c5_c6_angle_degrees": -90, "torsional_energy_kj_per_mol": 7}
{"c1_s2_c5_c6_angle_degrees": -60, "torsional_energy_kj_per_mol": 2}
{"c1_s2_c5_c6_angle_degrees": -30, "torsional_energy_kj_per_mol": 11}
{"c1_s2_c5_c6_angle_degrees": 0, "torsional_energy_kj_per_mol": 22}
{"c1_s2_c5_c6_angle_degrees": 30, "torsional_energy_kj_per_mol": 16}
{"c1_s2_c5_c6_angle_degrees": 60, "torsional_energy_kj_per_mol": 8}
{"c1_s2_c5_c6_angle_degrees": 90, "torsional_energy_kj_per_mol": 12}
{"c1_s2_c5_c6_angle_degrees": 120, "torsional_energy_kj_per_mol": 19}
{"c1_s2_c5_c6_angle_degrees": 150, "torsional_energy_kj_per_mol": 9}
{"c1_s2_c5_c6_angle_degrees": 180, "torsional_energy_kj_per_mol": 0}

## Fc1cccc(CCl)c1

{"c5_c6_c7_cl8_angle_degrees": -150, "torsional_energy_kj_per_mol": 3}
{"c5_c6_c7_cl8_angle_degrees": -120, "torsional_energy_kj_per_mol": 1}
{"c5_c6_c7_cl8_angle_degrees": -90, "torsional_energy_kj_per_mol": 0}
{"c5_c6_c7_cl8_angle_degrees": -60, "torsional_energy_kj_per_mol": 1}
{"c5_c6_c7_cl8_angle_degrees": -30, "torsional_energy_kj_per_mol": 3}
{"c5_c6_c7_cl8_angle_degrees": 0, "torsional_energy_kj_per_mol": 4}
{"c5_c6_c7_cl8_angle_degrees": 30, "torsional_energy_kj_per_mol": 3}
{"c5_c6_c7_cl8_angle_degrees": 60, "torsional_energy_kj_per_mol": 1}
{"c5_c6_c7_cl8_angle_degrees": 90, "torsional_energy_kj_per_mol": 0}
{"c5_c6_c7_cl8_angle_degrees": 120, "torsional_energy_kj_per_mol": 1}
{"c5_c6_c7_cl8_angle_degrees": 150, "torsional_energy_kj_per_mol": 3}
{"c5_c6_c7_cl8_angle_degrees": 180, "torsional_energy_kj_per_mol": 4}

## C=C(C)[C@@H]1C=CCC1

{"c1_c2_c4_c5_angle_degrees": -150, "torsional_energy_kj_per_mol": 2}
{"c1_c2_c4_c5_angle_degrees": -120, "torsional_energy_kj_per_mol": 0}
{"c1_c2_c4_c5_angle_degrees": -90, "torsional_energy_kj_per_mol": 6}
{"c1_c2_c4_c5_angle_degrees": -60, "torsional_energy_kj_per_mol": 14}
{"c1_c2_c4_c5_angle_degrees": -30, "torsional_energy_kj_per_mol": 9}
{"c1_c2_c4_c5_angle_degrees": 0, "torsional_energy_kj_per_mol": 1}
{"c1_c2_c4_c5_angle_degrees": 30, "torsional_energy_kj_per_mol": 2}
{"c1_c2_c4_c5_angle_degrees": 60, "torsional_energy_kj_per_mol": 7}
{"c1_c2_c4_c5_angle_degrees": 90, "torsional_energy_kj_per_mol": 7}
{"c1_c2_c4_c5_angle_degrees": 120, "torsional_energy_kj_per_mol": 4}
{"c1_c2_c4_c5_angle_degrees": 150, "torsional_energy_kj_per_mol": 7}
{"c1_c2_c4_c5_angle_degrees": 180, "torsional_energy_kj_per_mol": 11}

## C[S@@](=O)C[S@@](C)=O

{"c1_s2_c4_s5_angle_degrees": -150, "torsional_energy_kj_per_mol": 15}
{"c1_s2_c4_s5_angle_degrees": -120, "torsional_energy_kj_per_mol": 25}
{"c1_s2_c4_s5_angle_degrees": -90, "torsional_energy_kj_per_mol": 21}
{"c1_s2_c4_s5_angle_degrees": -60, "torsional_energy_kj_per_mol": 18}
{"c1_s2_c4_s5_angle_degrees": -30, "torsional_energy_kj_per_mol": 21}
{"c1_s2_c4_s5_angle_degrees": 0, "torsional_energy_kj_per_mol": 19}
{"c1_s2_c4_s5_angle_degrees": 30, "torsional_energy_kj_per_mol": 12}
{"c1_s2_c4_s5_angle_degrees": 60, "torsional_energy_kj_per_mol": 3}
{"c1_s2_c4_s5_angle_degrees": 90, "torsional_energy_kj_per_mol": 0}
{"c1_s2_c4_s5_angle_degrees": 120, "torsional_energy_kj_per_mol": 10}
{"c1_s2_c4_s5_angle_degrees": 150, "torsional_energy_kj_per_mol": 10}
{"c1_s2_c4_s5_angle_degrees": 180, "torsional_energy_kj_per_mol": 9}